## Conformers (computed, gas phase, atoms numbered as in the SMILES, hydrogens last, from a machine-learned potential, ±0.004 eV)

### NC[C@H]1CC[C@@H]2O[C@H](O)N[C@]12Br

conformer: shape | energy above the lowest (eV)
1: H13-N1-C2-C3 69°; N1-C2-C3-C4 60°; O7-C8-O9-H24 -60° | 0.000
2: H13-N1-C2-C3 168°; N1-C2-C3-C4 178°; O7-C8-O9-H24 -62° | 0.002
3: H13-N1-C2-C3 72°; N1-C2-C3-C4 153°; O7-C8-O9-H24 -60° | 0.019
4: H13-N1-C2-C3 -58°; N1-C2-C3-C4 65°; O7-C8-O9-H24 -61° | 0.026
5: H13-N1-C2-C3 82°; N1-C2-C3-C4 -56°; O7-C8-O9-H24 74° | 0.093

### NC[C@H]1CC[C@H]2SCC[C@@H]2N1

1: H12-N1-C2-C3 77°; N1-C2-C3-C4 -65° | 0.000
2: H12-N1-C2-C3 73°; N1-C2-C3-C4 -175° | 0.002
3: H12-N1-C2-C3 -47°; N1-C2-C3-C4 -62° | 0.026
4: H12-N1-C2-C3 162°; N1-C2-C3-C4 176° | 0.048
5: H12-N1-C2-C3 -171°; N1-C2-C3-C4 67° | 0.058